**Electron affinities of radicals (calculated, isolated molecules, 298.15 K, from a machine-learned potential, ±0.02 eV)**

radical	anion	electron affinity (eV)
O=C[C]1CC(C(=O)O)C1	O=C[C-]1CC(C(=O)O)C1	1.801
O=CC1C[C](C(=O)O)C1	O=CC1C[C-](C(=O)O)C1	1.912
[O]C(=O)C1CC(C=O)C1	O=CC1CC(C(=O)[O-])C1	3.678
[C]#CCC=COCBr	[C-]#CCC=COCBr	3.158
N#C[CH]OCO	N#C[CH-]OCO	1.440
N#CCOC[O]	N#CCOC[O-]	2.890